# Reaction thermochemistry, calculated (gas phase, 298.15 K, ±0.7 kcal/mol)

reaction: type | heat of reaction (kcal/mol) | Gibbs energy of reaction (kcal/mol)
- CSc1c[nH]c2cc(Br)ccc12 + hydrogen chloride, Cl ⇌ CSc1c[nH]c2cc(Cl)ccc12 + hydrogen bromide, Br: exchange of bromine for chlorine | 1.2 | 1.1
- CSc1c[nH]c2cc(Br)ccc12 + hydrogen peroxide, OO ⇌ CS(=O)c1c[nH]c2cc(Br)ccc12 + water, O: oxidation of the sulfur atom with hydrogen peroxide | -49.8 | -48.0
- CSCNC(=O)NCCN + water, O ⇌ CSCN + NCCNC(=O)O: hydrolysis of the C(=O)-N bond | 3.6 | 1.0
- CSCNC(=O)NCCN + chlorine, ClCl ⇌ CSC(Cl)NC(=O)NCCN + hydrogen chloride, Cl: chlorination of a saturated carbon | -28.4 | -28.0
- CCC#CCNC(C)=O + methane, C ⇌ CC#CCC + N-methylacetamide, CNC(C)=O: exchange of groups with methane | 2.0 | -0.9
- CCC#CCNC(C)=O + chlorine, ClCl ⇌ CCC#CCNC(=O)CCl + hydrogen chloride, Cl: chlorination of a saturated carbon | -26.9 | -25.7